**Calculated conformers (gas phase, atoms numbered as in the SMILES, hydrogens last, from a machine-learned potential, ±0.1 kcal/mol)**

CN(C)/C=C\C=C\S

conformer	shape	ΔE (kcal/mol)
1	C1-N2-C4-C5 -5°; C4-C5-C6-C7 -178°; C6-C7-S8-H19 137°	0.00
2	C1-N2-C4-C5 -148°; C4-C5-C6-C7 -179°; C6-C7-S8-H19 -1°	0.26
3	C1-N2-C4-C5 -165°; C4-C5-C6-C7 -173°; C6-C7-S8-H19 0°	0.49

CN(C)/C=C/C=C/[S@](C)=O

conformer	shape	ΔE (kcal/mol)
1	C1-N2-C4-C5 -8°; C4-C5-C6-C7 179°; C6-C7-S8-C9 118°	0.00
2	C1-N2-C4-C5 153°; C4-C5-C6-C7 -179°; C6-C7-S8-C9 118°	0.03
3	C1-N2-C4-C5 154°; C4-C5-C6-C7 -179°; C6-C7-S8-C9 -124°	0.87
4	C1-N2-C4-C5 149°; C4-C5-C6-C7 -24°; C6-C7-S8-C9 119°	3.04
5	C1-N2-C4-C5 -148°; C4-C5-C6-C7 26°; C6-C7-S8-C9 117°	3.08

CN(C)/C=C\C=C\[S@](C)=O

conformer	shape	ΔE (kcal/mol)
1	C1-N2-C4-C5 155°; C4-C5-C6-C7 177°; C6-C7-S8-C9 118°	0.00
2	C1-N2-C4-C5 -5°; C4-C5-C6-C7 -178°; C6-C7-S8-C9 116°	0.06
3	C1-N2-C4-C5 -3°; C4-C5-C6-C7 -178°; C6-C7-S8-C9 -124°	1.64
4	C1-N2-C4-C5 4°; C4-C5-C6-C7 176°; C6-C7-S8-C9 -127°	1.65

CN(C)/C=C/C=C/[N+](=O)[O-]

conformer	shape	ΔE (kcal/mol)
1	C1-N2-C4-C5 -159°; C4-C5-C6-C7 180°; C6-C7-N8-O9 179°	0.00
2	C1-N2-C4-C5 4°; C4-C5-C6-C7 -22°; C6-C7-N8-O9 0°	3.27

CN(C)/C=C\C=C\[N+](=O)[O-]

conformer	shape	ΔE (kcal/mol)
1	C1-N2-C4-C5 2°; C4-C5-C6-C7 179°; C6-C7-N8-O9 0°	0.00
2	C1-N2-C4-C5 27°; C4-C5-C6-C7 26°; C6-C7-N8-O9 3°	4.08